**Electron affinities of radicals, computed (gas phase, 298.15 K, machine-learned potential, ±2 kJ/mol)**

{"radical": "CC(=O)[CH]C1CCCC1", "anion": "CC(=O)[CH-]C1CCCC1", "electron_affinity_kj_per_mol": 167.4}
{"radical": "[CH2]C(=O)CC1CCCC1", "anion": "[CH2-]C(=O)CC1CCCC1", "electron_affinity_kj_per_mol": 181.3}